Reaction energies, calculated (isolated molecules, 298.15 K, ±0.7 kcal/mol):

{"reaction": "O=[N+]([O-])c1cc(O)nnc1S + water, O = Oc1ccc(S)nn1 + nitric acid, O[N+](=O)[O-]", "type": "reverse of the nitration of the aromatic ring with nitric acid", "delta_h_kcal_per_mol": 23.3}
{"reaction": "Oc1nnc(S)cc1Cl + hydrogen chloride, Cl = Oc1ccc(S)nn1 + chlorine, ClCl", "type": "reverse of the chlorination of the aromatic ring", "delta_h_kcal_per_mol": 26.4}
{"reaction": "CSc1nc2ccc(C(N)=O)cc2[nH]1 = CSc1nc2ccc(C#N)cc2[nH]1 + water, O", "type": "reverse of the addition of water to the C≡N bond", "delta_h_kcal_per_mol": 17.7}
{"reaction": "CSc1nc2ccc(C#N)c(Cl)c2[nH]1 + hydrogen chloride, Cl = CSc1nc2ccc(C#N)cc2[nH]1 + chlorine, ClCl", "type": "reverse of the chlorination of the aromatic ring", "delta_h_kcal_per_mol": 27.9}
{"reaction": "Nc1csc(NO)c1[N+](=O)[O-] + water, O = Nc1csc(NO)c1 + nitric acid, O[N+](=O)[O-]", "type": "reverse of the nitration of the aromatic ring with nitric acid", "delta_h_kcal_per_mol": 35.1}
{"reaction": "Nc1cc(NO)sc1Cl + hydrogen chloride, Cl = Nc1csc(NO)c1 + chlorine, ClCl", "type": "reverse of the chlorination of the aromatic ring", "delta_h_kcal_per_mol": 26.7}
{"reaction": "CCC1CC(O)CCC1(O)C#N = CCC1CC(O)CCC1=O + hydrogen cyanide, C#N", "type": "reverse of the addition of hydrogen cyanide to the carbonyl group", "delta_h_kcal_per_mol": 12.1}
{"reaction": "CCC1CC(O)CCC1=NC + water, O = CCC1CC(O)CCC1=O + methylamine, CN", "type": "reverse of the imine formation with methylamine", "delta_h_kcal_per_mol": -0.8}
{"reaction": "O=[N+]([O-])c1ccc(C(F)(F)F)nc1Br + water, O = FC(F)(F)c1cccc(Br)n1 + nitric acid, O[N+](=O)[O-]", "type": "reverse of the nitration of the aromatic ring with nitric acid", "delta_h_kcal_per_mol": 19.9}
{"reaction": "O=[N+]([O-])c1ccc(Br)nc1C(F)(F)F + water, O = FC(F)(F)c1cccc(Br)n1 + nitric acid, O[N+](=O)[O-]", "type": "reverse of the nitration of the aromatic ring with nitric acid", "delta_h_kcal_per_mol": 18.6}
{"reaction": "O=C(O)CCC(Cl)[N+](=O)[O-] + hydrogen chloride, Cl = O=C(O)CCC[N+](=O)[O-] + chlorine, ClCl", "type": "reverse of the chlorination of a saturated carbon", "delta_h_kcal_per_mol": 25.2}
{"reaction": "COC(=O)CCC[N+](=O)[O-] + water, O = O=C(O)CCC[N+](=O)[O-] + methanol, CO", "type": "reverse of the esterification with methanol", "delta_h_kcal_per_mol": 5.2}
{"reaction": "O=C(O)CC(O)C=NOc1ccccc1 = O=C(O)C=CC=NOc1ccccc1 + water, O", "type": "reverse of the addition of water to the C=C bond", "delta_h_kcal_per_mol": 6.3}
{"reaction": "CNC(=O)C=CC=NOc1ccccc1 + water, O = O=C(O)C=CC=NOc1ccccc1 + methylamine, CN", "type": "reverse of the condensation of the acid with methylamine", "delta_h_kcal_per_mol": 6.1}
{"reaction": "NCCNC(N)Cl + hydrogen chloride, Cl = NCCNCN + chlorine, ClCl", "type": "reverse of the chlorination of a saturated carbon", "delta_h_kcal_per_mol": 36.4}
{"reaction": "ethylamine, CCN + CNCN = NCCNCN + methane, C", "type": "reverse of the exchange of groups with methane", "delta_h_kcal_per_mol": -5.2}
{"reaction": "CC(=O)NCC1CCCCC1 = CC(=O)NC1C2CCCCC21 + hydrogen, [H][H]", "type": "reverse of the opening of the three-membered ring with hydrogen", "delta_h_kcal_per_mol": 38.6}
{"reaction": "CC(=O)NC1CCCCCC1 = CC(=O)NC1C2CCCCC21 + hydrogen, [H][H]", "type": "reverse of the opening of the three-membered ring with hydrogen", "delta_h_kcal_per_mol": 33.1}
{"reaction": "NNC1C(Cl)C1C(F)(F)F + hydrogen chloride, Cl = NNC1CC1C(F)(F)F + chlorine, ClCl", "type": "reverse of the chlorination of a saturated carbon", "delta_h_kcal_per_mol": 24.8}
{"reaction": "CC(CNN)C(F)(F)F = NNC1CC1C(F)(F)F + hydrogen, [H][H]", "type": "reverse of the opening of the three-membered ring with hydrogen", "delta_h_kcal_per_mol": 34.4}